Calculated conformers (isolated molecules, atoms numbered as in the SMILES, hydrogens last, from a machine-learned potential, ±0.1 kcal/mol):

CP(C)[C@@H]1N[C@H]2[C@@H](NC(=O)Nc3ccsc3)[C@@H](F)CC[C@@H]2N1

| conformer | shape | energy above the lowest (kcal/mol) |
| --- | --- | --- |
| 1 | C1-P2-C4-N5 -64°; C6-C7-N8-C9 -91°; C7-N8-C9-O10 -147°; N8-C9-N11-C12 177°; C9-N11-C12-C13 -178°; N5 on C6 equatorial; N8 on C7 axial; F18 on C17 equatorial; N22 on C21 equatorial; hydrogen bond N11-H···N5 1.88 Å | 0.00 |
| 2 | C1-P2-C4-N5 73°; C6-C7-N8-C9 -90°; C7-N8-C9-O10 -146°; N8-C9-N11-C12 176°; C9-N11-C12-C13 -173°; N5 on C6 equatorial; N8 on C7 axial; F18 on C17 equatorial; N22 on C21 equatorial; hydrogen bond N11-H···N5 1.86 Å | 1.68 |
| 3 | C1-P2-C4-N5 -63°; C6-C7-N8-C9 -86°; C7-N8-C9-O10 19°; N8-C9-N11-C12 -176°; C9-N11-C12-C13 -10°; N5 on C6 equatorial; N8 on C7 axial; F18 on C17 equatorial; N22 on C21 equatorial; hydrogen bond N5-H···O10 2.03 Å | 3.60 |
| 4 | C1-P2-C4-N5 64°; C6-C7-N8-C9 -85°; C7-N8-C9-O10 19°; N8-C9-N11-C12 -171°; C9-N11-C12-C13 -18°; N5 on C6 equatorial; N8 on C7 axial; F18 on C17 equatorial; N22 on C21 equatorial; hydrogen bond N5-H···O10 2.01 Å | 5.57 |
| 5 | C1-P2-C4-N5 -55°; C6-C7-N8-C9 -86°; C7-N8-C9-O10 -13°; N8-C9-N11-C12 179°; C9-N11-C12-C13 -178°; N5 on C6 equatorial; N8 on C7 axial; F18 on C17 equatorial; N22 on C21 equatorial | 6.12 |

CP(C)[C@@H]1N[C@@H]2SCCC[C@@H]2[C@]1(Cl)NC(=O)c1c[nH]c(Cl)c1

| conformer | shape | energy above the lowest (kcal/mol) |
| --- | --- | --- |
| 1 | C1-P2-C4-N5 41°; C11-C12-N14-C15 58°; C12-N14-C15-O16 -15°; N14-C15-C17-C18 -180°; N5 on C6 axial; C12 on C11 equatorial | 0.00 |
| 2 | C1-P2-C4-N5 43°; C11-C12-N14-C15 56°; C12-N14-C15-O16 -14°; N14-C15-C17-C18 -175° | 2.42 |
| 3 | C1-P2-C4-N5 -60°; C11-C12-N14-C15 56°; C12-N14-C15-O16 -15°; N14-C15-C17-C18 1° | 3.16 |
| 4 | C1-P2-C4-N5 -166°; C11-C12-N14-C15 174°; C12-N14-C15-O16 -7°; N14-C15-C17-C18 176° | 4.06 |
| 5 | C1-P2-C4-N5 -64°; C11-C12-N14-C15 172°; C12-N14-C15-O16 13°; N14-C15-C17-C18 173°; N5 on C6 axial; C12 on C11 equatorial | 4.34 |

CP(C)[C@@H]1N[C@@H]2SCCC[C@H]2[C@@]1(Cl)NC(=O)c1c[nH]c(Cl)c1

| conformer | shape | energy above the lowest (kcal/mol) |
| --- | --- | --- |
| 1 | C1-P2-C4-N5 36°; C11-C12-N14-C15 62°; C12-N14-C15-O16 -7°; N14-C15-C17-C18 178°; N5 on C6 equatorial; C12 on C11 equatorial | 0.00 |
| 2 | C1-P2-C4-N5 -60°; C11-C12-N14-C15 173°; C12-N14-C15-O16 -8°; N14-C15-C17-C18 16°; N5 on C6 equatorial; C12 on C11 equatorial | 0.89 |
| 3 | C1-P2-C4-N5 36°; C11-C12-N14-C15 166°; C12-N14-C15-O16 -12°; N14-C15-C17-C18 -175°; N5 on C6 equatorial; C12 on C11 equatorial | 1.23 |
| 4 | C1-P2-C4-N5 -172°; C11-C12-N14-C15 62°; C12-N14-C15-O16 -3°; N14-C15-C17-C18 180° | 3.30 |
| 5 | C1-P2-C4-N5 -66°; C11-C12-N14-C15 62°; C12-N14-C15-O16 -6°; N14-C15-C17-C18 173° | 3.36 |